# Tautomeric equilibria, computed (isolated molecules, 298.15 K, from a machine-learned potential, ±0.03 eV)

tautomer A,tautomer B,ΔH (A to B) (eV),ΔG (A to B) (eV)
C#Cc1cccc(NC(O)=CSC)c1,C#Cc1cccc(NC(=O)CSC)c1,-0.995,-0.984
C#Cc1cccc(N=C(O)CSC)c1,C#Cc1cccc(NC(=O)CSC)c1,-0.560,-0.566
C#Cc1cccc(N=C(O)Cc2ccccc2)c1,C#Cc1cccc(NC(=O)Cc2ccccc2)c1,-0.492,-0.510
C#Cc1cccc(NC(O)=Cc2ccccc2)c1,C#Cc1cccc(NC(=O)Cc2ccccc2)c1,-0.917,-0.927